## Enthalpies of homolysis (calculated, gas phase, 298.15 K, from a machine-learned potential, ±0.02 eV)

### O=C=C(Cl)CC(=O)O

bond	radicals formed	enthalpy of homolysis (eV)
C-Cl	O=C=[C]CC(=O)O + chlorine atom, [Cl]	3.355
C-C	[CH2]C(Cl)=C=O + O=[C]O	3.433
C-C	O=C=[C]Cl + [CH2]C(=O)O	3.681
C-H	O=C=C(Cl)[CH]C(=O)O + hydrogen atom, [H]	3.687
C-O	O=[C]CC(Cl)=C=O + hydroxyl radical, [OH]	4.726
O-H	[O]C(=O)CC(Cl)=C=O + hydrogen atom, [H]	4.765

### O=C=C(Cl)CCF

bond	radicals formed	enthalpy of homolysis (eV)
C-Cl	O=C=[C]CCF + chlorine atom, [Cl]	3.391
C-C	[CH2]C(Cl)=C=O + [CH2]F	3.490
C-H	O=C=C(Cl)[CH]CF + hydrogen atom, [H]	3.888
C-C	O=C=[C]Cl + [CH2]CF	3.967
C-H	O=C=C(Cl)C[CH]F + hydrogen atom, [H]	4.343
C-F	[CH2]CC(Cl)=C=O + fluorine atom, [F]	4.903

### O=C=C(O)CC1CCC1

bond	radicals formed	enthalpy of homolysis (eV)
C-C	[CH2]C(O)=C=O + [CH]1CCC1	2.936
O-H	[O]C(=C=O)CC1CCC1 + hydrogen atom, [H]	2.968
C-H	O=C=C(O)[CH]C1CCC1 + hydrogen atom, [H]	3.372
C-C	O=C=[C]O + [CH2]C1CCC1	3.600
C-O	O=C=[C]CC1CCC1 + hydroxyl radical, [OH]	3.765
C-H	O=C=C(O)C[C]1CCC1 + hydrogen atom, [H]	4.266
C-H	O=C=C(O)CC1C[CH]C1 + hydrogen atom, [H]	4.331
C-H	O=C=C(O)CC1[CH]CC1 + hydrogen atom, [H]	4.348